# Enthalpies of isomers, computed (gas phase, 298.15 K, from a machine-learned potential, ±0.3 kcal/mol)

## C5H6N2O4S

isomer	enthalpy above the lowest of these (kcal/mol)
NS(=O)(=O)c1occc1/C=N/O	0.0
NS(=O)(=O)c1occc1/C=N\O	1.4

## C8H10FN3O2

isomer	enthalpy above the lowest of these (kcal/mol)
O[C@H](c1cncnc1)N1CCO[C@@H]1F	0.0
O[C@H](c1cncnc1)N1CCO[C@H]1F	1.4

## C10H12N4O6

isomer	enthalpy above the lowest of these (kcal/mol)
N[C@]12COCO[C@H]1[C@H]([N+](=O)[O-])[C@@H](C(=O)c1nnco1)C2	0.0
N[C@]12COCO[C@H]1[C@@H]([N+](=O)[O-])[C@H](C(=O)c1nnco1)C2	0.7
N[C@]12COCO[C@H]1[C@@H]([N+](=O)[O-])[C@@H](C(=O)c1nnco1)C2	2.6
N[C@]12COCO[C@H]1[C@H]([N+](=O)[O-])[C@H](C(=O)c1nnco1)C2	2.6

## C15H27ClN2OS2

isomer	enthalpy above the lowest of these (kcal/mol)
C[C@H]1NCCS[C@H]2C[C@@H](N)[C@H](S[C@@H]3CCC[C@H]3Cl)CO[C@H]12	0.0
C[C@H]1NCCS[C@@H]2C[C@@H](N)[C@H](S[C@H]3CCC[C@@H]3Cl)CO[C@H]12	0.6
C[C@H]1NCCS[C@H]2C[C@@H](N)[C@H](S[C@@H]3CCC[C@@H]3Cl)CO[C@@H]12	0.7
C[C@H]1NCCS[C@H]2C[C@H](N)[C@H](S[C@H]3CCC[C@H]3Cl)CO[C@H]12	1.8

## C7H16ClNO2SSi

isomer	enthalpy above the lowest of these (kcal/mol)
C[C@H]1[C@H]([Si](C)(C)C)[C@]1(Cl)S(N)(=O)=O	0.0
C[C@H]1[C@H]([Si](C)(C)C)[C@@]1(Cl)S(N)(=O)=O	0.8
C[C@H]1[C@@H]([Si](C)(C)C)[C@]1(Cl)S(N)(=O)=O	0.8
C[C@H]1[C@@H]([Si](C)(C)C)[C@@]1(Cl)S(N)(=O)=O	2.7

## C16H19F2NO4

isomer	enthalpy above the lowest of these (kcal/mol)
Cc1cc(C=O)ccc1O[C@H]1CC[C@](/C(CO)=N/O)(C(F)F)C1	0.0
Cc1cc(C=O)ccc1O[C@H]1CC[C@](/C(CO)=N\O)(C(F)F)C1	1.0
Cc1cc(C=O)ccc1O[C@H]1CC[C@@](/C(CO)=N/O)(C(F)F)C1	1.6
Cc1cc(C=O)ccc1O[C@H]1CC[C@@](/C(CO)=N\O)(C(F)F)C1	3.4